Reaction thermochemistry (computed, gas phase, 298.15 K, from a machine-learned potential, ±2 kJ/mol):

| reaction | type | heat of reaction (kJ/mol) |
| --- | --- | --- |
| N#CC(Cl)C(O)CC1CC1 + Cl = N#CCC(O)CC1CC1 + ClCl | reverse of the chlorination of a saturated carbon | 101.7 |
| N#CCC(O)CC1CC1Cl + Cl = N#CCC(O)CC1CC1 + ClCl | reverse of the chlorination of a saturated carbon | 114.5 |
| N#CC=CCC1CC1 + O = N#CCC(O)CC1CC1 | reverse of the loss of water | -43.4 |
| N#CCC=CC1CC1 + O = N#CCC(O)CC1CC1 | reverse of the loss of water | -49.5 |
| CC#N + CC(O)CC1CC1 = N#CCC(O)CC1CC1 + C | reverse of the exchange of groups with methane | -8.4 |
| CCCCC(O)CC#N = N#CCC(O)CC1CC1 + [H][H] | reverse of the opening of the three-membered ring with hydrogen | 147.3 |
| CC(C)CC(O)CC#N = N#CCC(O)CC1CC1 + [H][H] | reverse of the opening of the three-membered ring with hydrogen | 155.5 |
| N#CCC(=O)CC1CC1 + [H][H] = N#CCC(O)CC1CC1 | reverse of the loss of hydrogen from the alcohol | -73.0 |
| N#CCC(=O)CCO + [H][H] = N#CCC(O)CCO | reverse of the loss of hydrogen from the alcohol | -73.7 |
| CCC#N + OCCCO = N#CCC(O)CCO + C | reverse of the exchange of groups with methane | -32.6 |
| N#CC=CCCO + O = N#CCC(O)CCO | reverse of the loss of water | -50.3 |
| NC(=O)CC(O)CCO = N#CCC(O)CCO + O | reverse of the addition of water to the C≡N bond | 81.9 |
| N#CCC(O)CC=O + [H][H] = N#CCC(O)CCO | reverse of the loss of hydrogen from the alcohol | -73.4 |
| CC#N + CC(O)CCO = N#CCC(O)CCO + C | reverse of the exchange of groups with methane | -11.6 |
| C=CC(O)CC#N + O = N#CCC(O)CCO | reverse of the loss of water | -50.9 |
| N#CC(Cl)C(O)CCO + Cl = N#CCC(O)CCO + ClCl | reverse of the chlorination of a saturated carbon | 96.0 |
| N#CCC(=O)CCl + [H][H] = N#CCC(O)CCl | reverse of the loss of hydrogen from the alcohol | -87.8 |
| N#CCC(O)C(Cl)Cl + Cl = N#CCC(O)CCl + ClCl | reverse of the chlorination of a saturated carbon | 107.0 |
| CC#N + CC(O)CCl = N#CCC(O)CCl + C | reverse of the exchange of groups with methane | -1.9 |
| N#CC(Cl)C(O)CCl + Cl = N#CCC(O)CCl + ClCl | reverse of the chlorination of a saturated carbon | 93.9 |
| N#CCC=CCl + O = N#CCC(O)CCl | reverse of the loss of water | -56.4 |
| N#CCC(O)CO + Cl = N#CCC(O)CCl + O | reverse of the exchange of chlorine for hydroxyl | -19.3 |
| CC(O)CC#N + CCl = N#CCC(O)CCl + C | reverse of the exchange of groups with methane | -15.0 |
| C=C(O)CC#N + Cl = N#CCC(O)CCl | reverse of the loss of hydrogen chloride | -46.0 |
| N#CCC(O)C(F)Cl + Cl = N#CCC(O)CF + ClCl | reverse of the chlorination of a saturated carbon | 124.6 |
| N#CC(Cl)C(O)CF + Cl = N#CCC(O)CF + ClCl | reverse of the chlorination of a saturated carbon | 94.6 |
| N#CC=CCF + O = N#CCC(O)CF | reverse of the loss of water | -47.4 |
| NC(=O)CC(O)CF = N#CCC(O)CF + O | reverse of the addition of water to the C≡N bond | 84.8 |
| CC(O)CC#N + CF = N#CCC(O)CF + C | reverse of the exchange of groups with methane | -17.7 |
| N#CCC(=O)CF + [H][H] = N#CCC(O)CF | reverse of the loss of hydrogen from the alcohol | -86.0 |
| N#CCC=CF + O = N#CCC(O)CF | reverse of the loss of water | -50.4 |
| CCF + N#CCCO = N#CCC(O)CF + C | reverse of the exchange of groups with methane | -21.2 |
| NC(=O)CC(O)C(Cl)Br + Cl = NC(=O)CC(O)CBr + ClCl | reverse of the chlorination of a saturated carbon | 105.2 |
| NC(=O)CC=CBr + O = NC(=O)CC(O)CBr | reverse of the loss of water | -63.7 |
| NC(=O)CC(O)(Cl)CBr + Cl = NC(=O)CC(O)CBr + ClCl | reverse of the chlorination of a saturated carbon | 142.7 |
| NC(=O)C=CCBr + O = NC(=O)CC(O)CBr | reverse of the loss of water | -58.0 |
| N + O=C(O)CC(O)CBr = NC(=O)CC(O)CBr + O | reverse of the hydrolysis of the C(=O)-N bond | -9.4 |
| CC(N)=O + CC(O)CBr = NC(=O)CC(O)CBr + C | reverse of the exchange of groups with methane | -18.7 |
| NC(=O)CC(O)CCl + Br = NC(=O)CC(O)CBr + Cl | reverse of the exchange of bromine for chlorine | -8.4 |
| C=C(O)CC(N)=O + Br = NC(=O)CC(O)CBr | reverse of the loss of hydrogen bromide | -54.4 |
| N#CC(O)CC(O)CC(N)=O = NC(=O)CC(O)CC=O + C#N | reverse of the addition of hydrogen cyanide to the carbonyl group | 62.3 |
| NC(=O)C=CCC=O + O = NC(=O)CC(O)CC=O | reverse of the loss of water | -58.5 |
| CN=CCC(O)CC(N)=O + O = NC(=O)CC(O)CC=O + CN | reverse of the imine formation with methylamine | 27.8 |
| NC(=O)CC(O)CC(=O)O + O = NC(=O)CC(O)CC=O + OO | reverse of the oxidation of the C(=O)-H group with hydrogen peroxide | 371.8 |
| N + O=CCC(O)CC(=O)O = NC(=O)CC(O)CC=O + O | reverse of the hydrolysis of the C(=O)-N bond | -9.4 |
| NC(=O)CC(=O)CC=O + [H][H] = NC(=O)CC(O)CC=O | reverse of the loss of hydrogen from the alcohol | -81.4 |
| CCC(N)=O + O=CCCO = NC(=O)CC(O)CC=O + C | reverse of the exchange of groups with methane | -36.2 |
| NC(=O)CC=CC=O + O = NC(=O)CC(O)CC=O | reverse of the loss of water | -50.8 |